Bonds broken and formed (computed, gas phase, 298.15 K, bond dissociation enthalpies in kcal/mol, machine-learned potential, ±0.4 kcal/mol)

SCC#CCCc1ccccc1 + hydrogen ([H][H]) → methanethiol (CS) + C#CCCc1ccccc1: ΔH -6.4 kcal/mol
  broken: C-C in SCC#CCCc1ccccc1 117.5, H-H in hydrogen ([H][H]) 104.1
  formed: C-H in methanethiol (CS) 94.8, C-H in C#CCCc1ccccc1 133.2

acetonitrile (CC#N) + hydrogen bromide (Br) → bromomethane (CBr) + hydrogen cyanide (C#N): ΔH 13.0 kcal/mol
  broken: C-C in acetonitrile (CC#N) 122.3, Br-H in hydrogen bromide (Br) 87.2
  formed: C-Br in bromomethane (CBr) 70.2, C-H in hydrogen cyanide (C#N) 126.3

CC(C)CC#N + hydrogen sulfide (S) → CC(C)CS + hydrogen cyanide (C#N): ΔH 11.7 kcal/mol
  broken: C-C in CC(C)CC#N 122.1, S-H in hydrogen sulfide (S) 90.9
  formed: C-S in CC(C)CS 75.0, C-H in hydrogen cyanide (C#N) 126.3